**Computed conformers of N#Cc1cnnc(C#C[C@@H](C(=O)O)C(=O)c2ccc(S)nc2)n1 (gas phase, atoms numbered as in the SMILES, hydrogens last, ±0.4 kJ/mol)**

conformer: shape, relative energy (kJ/mol)
1: C9-C10-C11-O12 20°; C10-C11-O13-H26 -176°; C9-C10-C14-O15 -113°; C10-C14-C16-C17 -177°; C18-C19-S20-H29 179°, 0.00
2: C9-C10-C11-O12 151°; C10-C11-O13-H26 -177°; C9-C10-C14-O15 117°; C10-C14-C16-C17 -180°; C18-C19-S20-H29 180°, 1.42
3: C9-C10-C11-O12 161°; C10-C11-O13-H26 -178°; C9-C10-C14-O15 114°; C10-C14-C16-C17 -178°; C18-C19-S20-H29 -180°, 1.49
4: C9-C10-C11-O12 152°; C10-C11-O13-H26 -177°; C9-C10-C14-O15 116°; C10-C14-C16-C17 -178°; C18-C19-S20-H29 180°, 1.69
5: C9-C10-C11-O12 20°; C10-C11-O13-H26 -176°; C9-C10-C14-O15 -113°; C10-C14-C16-C17 3°; C18-C19-S20-H29 -180°, 2.74